Calculated bond lengths and angles (isolated molecules, atoms numbered as in the SMILES, hydrogens last):

CC(=O)O[C@@H]1C[C@@H]([N+](=O)[O-])CCC1=O

bond: length (Å)
- C1-C2: 1.495
- C2=O3: 1.201
- C2-O4: 1.358
- O4-C5: 1.416
- C5-C6: 1.526
- C6-C7: 1.518
- C7-N8: 1.518
- N8=O9: 1.220
- N8-O10: 1.220
- C7-C11: 1.523
- C11-C12: 1.532
- C12-C13: 1.509
- C13=O14: 1.206
- C13-C5: 1.521

angle: value (degrees)
- C1-C2-O3: 126.2
- C1-C2-O4: 110.8
- O3-C2-O4: 123.1
- C2-O4-C5: 114.6
- O4-C5-C6: 107.0
- O4-C5-C13: 111.0
- C6-C5-C13: 110.2
- C5-C6-C7: 113.2
- C6-C7-N8: 111.6
- C6-C7-C11: 113.0
- N8-C7-C11: 108.5
- C7-N8-O9: 116.2
- C7-N8-O10: 118.8
- O9-N8-O10: 125.1

CC(=O)O[C@@H]1C[C@H]([N+](=O)[O-])CCC1=O

bond: length (Å)
- C1-C2: 1.495
- C2=O3: 1.201
- C2-O4: 1.359
- O4-C5: 1.414
- C5-C6: 1.523
- C6-C7: 1.522
- C7-N8: 1.502
- N8=O9: 1.221
- N8-O10: 1.221
- C7-C11: 1.522
- C11-C12: 1.532
- C12-C13: 1.510
- C13=O14: 1.205
- C13-C5: 1.525

angle: value (degrees)
- C1-C2-O3: 126.4
- C1-C2-O4: 110.8
- O3-C2-O4: 122.8
- C2-O4-C5: 114.4
- O4-C5-C6: 107.8
- O4-C5-C13: 111.0
- C6-C5-C13: 109.6
- C5-C6-C7: 109.3
- C6-C7-N8: 108.7
- C6-C7-C11: 112.0
- N8-C7-C11: 109.0
- C7-N8-O9: 117.1
- C7-N8-O10: 117.4
- O9-N8-O10: 125.4

CP(C)/C=C/[C@@H](O)C(C)(C)C

bond: length (Å)
- C1-P2: 1.839
- P2-C3: 1.840
- P2-C4: 1.814
- C4=C5: 1.337
- C5-C6: 1.499
- C6-O7: 1.428
- C6-C8: 1.538
- C8-C9: 1.528
- C8-C10: 1.527
- C8-C11: 1.526

angle: value (degrees)
- C1-P2-C3: 98.2
- C1-P2-C4: 99.0
- C3-P2-C4: 98.8
- P2-C4-C5: 122.4
- C4-C5-C6: 124.1
- C5-C6-O7: 109.5
- C5-C6-C8: 114.1
- O7-C6-C8: 107.6
- C6-C8-C9: 108.3
- C6-C8-C10: 111.2
- C6-C8-C11: 108.8
- C9-C8-C10: 109.5
- C9-C8-C11: 109.2
- C10-C8-C11: 109.9